A distorted molecule: calculated positions (Å) and forces (eV/Å, ±0.009); atoms in the order of the SMILES, hydrogens last

O=[N+]([O-])[C@H]1CC[C@@H](CCO)CC1

Energy above the relaxed shape: 5.761 eV

atom x y z Fx Fy Fz
O1 2.204 0.613 3.638 10.125 8.040 10.049
N2 1.624 0.160 2.841 -4.779 -1.180 -8.954
O3 0.879 -0.689 3.106 -5.110 -5.777 -0.974
C4 1.612 0.762 1.406 -0.631 -4.596 0.933
C5 1.798 -0.511 0.510 0.954 1.287 -3.093
C6 0.415 -0.994 -0.129 2.231 3.168 0.156
C7 -0.300 0.153 -0.884 6.392 0.925 -3.559
C8 -1.660 -0.065 -0.984 -6.178 4.570 2.540
C9 -2.057 -1.261 -1.549 -5.455 -5.894 -3.979
O10 -1.539 -1.462 -2.887 0.809 1.284 -1.061
C11 0.077 1.515 -0.376 0.354 1.410 2.936
C12 0.272 1.345 1.221 7.348 8.650 -5.290
H13 2.434 1.410 1.300 0.733 0.851 0.222
H14 2.577 -0.059 -0.352 -2.062 -1.687 1.795
H15 2.287 -1.382 0.986 -0.138 0.796 -0.024
H16 -0.216 -1.182 0.683 -0.832 -1.143 1.261
H17 0.609 -1.788 -0.788 -0.080 -1.265 -0.499
H18 0.156 0.190 -2.052 -1.225 -0.515 2.772
H19 -2.346 0.162 0.081 2.155 -1.027 -2.474
H20 -2.182 0.693 -1.624 0.778 -0.069 0.383
H21 -3.282 -1.344 -1.688 2.805 0.469 0.763
H22 -1.784 -2.194 -1.146 0.306 -0.752 1.870
H23 -1.801 -2.259 -3.377 -0.275 0.482 1.169
H24 -0.679 2.327 -0.528 0.437 -0.925 -0.203
H25 1.065 1.931 -0.734 -1.088 -0.689 0.111
H26 -0.436 1.112 1.756 -7.275 -3.833 4.851
H27 0.405 2.507 1.750 -0.300 -2.579 -1.702